Calculated conformers of CCO[C@@]1(S)CC[C@@H](Br)NC1 (isolated molecules, atoms numbered as in the SMILES, hydrogens last, from a machine-learned potential, ±0.4 kJ/mol):

conformer: shape | energy above the lowest (kJ/mol)
1: C1-C2-O3-C4 -169°; C2-O3-C4-S5 68°; O3-C4-S5-H17 51°; O3 on C4 equatorial; S5 on C4 axial; Br9 on C8 axial | 0.00
2: C1-C2-O3-C4 -163°; C2-O3-C4-S5 71°; O3-C4-S5-H17 -152°; O3 on C4 equatorial; S5 on C4 axial; Br9 on C8 axial | 0.92
3: C1-C2-O3-C4 170°; C2-O3-C4-S5 -66°; O3-C4-S5-H17 -148°; O3 on C4 equatorial; S5 on C4 axial; Br9 on C8 axial | 2.60
4: C1-C2-O3-C4 70°; C2-O3-C4-S5 -84°; O3-C4-S5-H17 -147°; O3 on C4 equatorial; S5 on C4 axial; Br9 on C8 axial | 11.83
5: C1-C2-O3-C4 -168°; C2-O3-C4-S5 -168°; O3-C4-S5-H17 45°; O3 on C4 equatorial; S5 on C4 axial; Br9 on C8 axial | 14.33